Conformers, calculated (isolated molecules, atoms numbered as in the SMILES, hydrogens last, machine-learned potential, ±0.1 kcal/mol)

**C#CCOB(O)NC(=O)c1nnsn1**

{"conformer": "1", "shape": "C2-C3-O4-B5 89°; C3-O4-B5-O6 5°; O4-B5-O6-H18 179°; O4-B5-N7-C8 -179°; B5-N7-C8-O9 1°; hydrogen bond O6-H···O9 1.90 Å", "relative_energy_kcal_per_mol": 0.00}
{"conformer": "2", "shape": "C2-C3-O4-B5 -93°; C3-O4-B5-O6 -4°; O4-B5-O6-H18 -179°; O4-B5-N7-C8 178°; B5-N7-C8-O9 0°; hydrogen bond O6-H···O9 1.90 Å", "relative_energy_kcal_per_mol": 0.82}
{"conformer": "3", "shape": "C2-C3-O4-B5 58°; C3-O4-B5-O6 -10°; O4-B5-O6-H18 -13°; O4-B5-N7-C8 -6°; B5-N7-C8-O9 -1°; hydrogen bond N7-H···N11 2.21 Å", "relative_energy_kcal_per_mol": 8.34}
{"conformer": "4", "shape": "C2-C3-O4-B5 57°; C3-O4-B5-O6 -7°; O4-B5-O6-H18 -14°; O4-B5-N7-C8 -2°; B5-N7-C8-O9 -175°", "relative_energy_kcal_per_mol": 9.83}
{"conformer": "5", "shape": "C2-C3-O4-B5 -166°; C3-O4-B5-O6 -3°; O4-B5-O6-H18 176°; O4-B5-N7-C8 -5°; B5-N7-C8-O9 168°", "relative_energy_kcal_per_mol": 11.01}

**C#CCOC(=O)[C@H]1CSC[C@H](S(=O)(=O)Nc2cn[nH]c2)[C@H]1C(N)=O**

{"conformer": "1", "shape": "C2-C3-O4-C5 177°; C3-O4-C5-O6 3°; O4-C5-C7-C8 57°; C10-C11-S12-O13 -104°; C11-S12-N15-C16 -61°; C5 on C7 axial; S12 on C11 equatorial; C22 on C21 equatorial; hydrogen bond N15-H···O24 1.98 Å", "relative_energy_kcal_per_mol": 0.00}
{"conformer": "2", "shape": "C2-C3-O4-C5 173°; C3-O4-C5-O6 -3°; O4-C5-C7-C8 -118°; C10-C11-S12-O13 33°; C11-S12-N15-C16 66°; C5 on C7 axial; S12 on C11 equatorial; C22 on C21 equatorial; hydrogen bond N15-H···O24 2.02 Å", "relative_energy_kcal_per_mol": 0.38}
{"conformer": "3", "shape": "C2-C3-O4-C5 -82°; C3-O4-C5-O6 1°; O4-C5-C7-C8 13°; C10-C11-S12-O13 168°; C11-S12-N15-C16 61°; hydrogen bond N23-H···O13 2.06 Å", "relative_energy_kcal_per_mol": 1.61}
{"conformer": "4", "shape": "C2-C3-O4-C5 177°; C3-O4-C5-O6 -4°; O4-C5-C7-C8 59°; C10-C11-S12-O13 45°; C11-S12-N15-C16 -88°; hydrogen bond N23-H···O6 1.98 Å", "relative_energy_kcal_per_mol": 2.08}

**C#CCOC(=O)[C@H]1CSC[C@H](S(=O)(=O)Nc2cn[nH]c2)[C@@H]1C(N)=O**

{"conformer": "1", "shape": "C2-C3-O4-C5 -84°; C3-O4-C5-O6 -2°; O4-C5-C7-C8 107°; C10-C11-S12-O13 -113°; C11-S12-N15-C16 -61°; C5 on C7 equatorial; S12 on C11 axial; C22 on C21 equatorial; hydrogen bond N15-H···O24 2.17 Å", "relative_energy_kcal_per_mol": 0.00}
{"conformer": "2", "shape": "C2-C3-O4-C5 73°; C3-O4-C5-O6 8°; O4-C5-C7-C8 59°; C10-C11-S12-O13 -40°; C11-S12-N15-C16 52°; hydrogen bond N23-H···O13 2.03 Å", "relative_energy_kcal_per_mol": 2.16}
{"conformer": "3", "shape": "C2-C3-O4-C5 -77°; C3-O4-C5-O6 -2°; O4-C5-C7-C8 150°; C10-C11-S12-O13 82°; C11-S12-N15-C16 -69°; hydrogen bond N15-H···O24 2.03 Å", "relative_energy_kcal_per_mol": 2.44}
{"conformer": "4", "shape": "C2-C3-O4-C5 -81°; C3-O4-C5-O6 -2°; O4-C5-C7-C8 -75°; C10-C11-S12-O13 176°; C11-S12-N15-C16 69°; hydrogen bond N15-H···O24 2.04 Å", "relative_energy_kcal_per_mol": 3.73}
{"conformer": "5", "shape": "C2-C3-O4-C5 178°; C3-O4-C5-O6 1°; O4-C5-C7-C8 38°; C10-C11-S12-O13 -124°; C11-S12-N15-C16 -171°; hydrogen bond N15-H···O24 2.00 Å; hydrogen bond N23-H···O6 1.95 Å", "relative_energy_kcal_per_mol": 4.53}

**C#CCOC(=O)[C@H]1CSC[C@@H](S(=O)(=O)Nc2cn[nH]c2)[C@H]1C(N)=O**

{"conformer": "1", "shape": "C2-C3-O4-C5 177°; C3-O4-C5-O6 0°; O4-C5-C7-C8 14°; C10-C11-S12-O13 -73°; C11-S12-N15-C16 -76°; C5 on C7 equatorial; S12 on C11 equatorial; C22 on C21 axial; hydrogen bond N15-H···O24 2.11 Å; hydrogen bond N23-H···O6 2.19 Å", "relative_energy_kcal_per_mol": 0.00}
{"conformer": "2", "shape": "C2-C3-O4-C5 -83°; C3-O4-C5-O6 -1°; O4-C5-C7-C8 26°; C10-C11-S12-O13 170°; C11-S12-N15-C16 -61°; C5 on C7 equatorial; S12 on C11 equatorial; C22 on C21 axial; hydrogen bond N23-H···O13 2.24 Å", "relative_energy_kcal_per_mol": 0.23}
{"conformer": "3", "shape": "C2-C3-O4-C5 81°; C3-O4-C5-O6 0°; O4-C5-C7-C8 -156°; C10-C11-S12-O13 38°; C11-S12-N15-C16 -59°; C5 on C7 equatorial; S12 on C11 equatorial; C22 on C21 axial; hydrogen bond N23-H···O14 2.24 Å", "relative_energy_kcal_per_mol": 0.31}
{"conformer": "4", "shape": "C2-C3-O4-C5 -178°; C3-O4-C5-O6 6°; O4-C5-C7-C8 14°; C10-C11-S12-O13 -58°; C11-S12-N15-C16 54°; C5 on C7 equatorial; S12 on C11 equatorial; C22 on C21 axial; hydrogen bond N23-H···O14 1.83 Å", "relative_energy_kcal_per_mol": 0.53}
{"conformer": "5", "shape": "C2-C3-O4-C5 -78°; C3-O4-C5-O6 -3°; O4-C5-C7-C8 42°; C10-C11-S12-O13 -76°; C11-S12-N15-C16 60°; C5 on C7 equatorial; S12 on C11 equatorial; C22 on C21 axial", "relative_energy_kcal_per_mol": 1.37}

**C#CCOC(=O)[C@H]1CSC[C@@H](S(=O)(=O)Nc2cn[nH]c2)[C@@H]1C(N)=O**

{"conformer": "1", "shape": "C2-C3-O4-C5 119°; C3-O4-C5-O6 5°; O4-C5-C7-C8 -69°; C10-C11-S12-O13 111°; C11-S12-N15-C16 175°; C5 on C7 equatorial; S12 on C11 equatorial; C22 on C21 equatorial; hydrogen bond N15-H···O24 1.96 Å", "relative_energy_kcal_per_mol": 0.00}
{"conformer": "2", "shape": "C2-C3-O4-C5 177°; C3-O4-C5-O6 -2°; O4-C5-C7-C8 81°; C10-C11-S12-O13 -157°; C11-S12-N15-C16 -61°; C5 on C7 equatorial; S12 on C11 equatorial; C22 on C21 equatorial", "relative_energy_kcal_per_mol": 0.16}
{"conformer": "3", "shape": "C2-C3-O4-C5 127°; C3-O4-C5-O6 6°; O4-C5-C7-C8 -69°; C10-C11-S12-O13 112°; C11-S12-N15-C16 172°; C5 on C7 equatorial; S12 on C11 equatorial; C22 on C21 equatorial; hydrogen bond N15-H···O24 1.99 Å", "relative_energy_kcal_per_mol": 0.69}
{"conformer": "4", "shape": "C2-C3-O4-C5 80°; C3-O4-C5-O6 6°; O4-C5-C7-C8 -67°; C10-C11-S12-O13 73°; C11-S12-N15-C16 63°; C5 on C7 equatorial; S12 on C11 equatorial; C22 on C21 equatorial; hydrogen bond N15-H···O24 1.95 Å", "relative_energy_kcal_per_mol": 0.93}

**C#CCOC(=O)[C@H]1SC[C@@H]2[C@@H](CCN2B(O)O)S1**

{"conformer": "1", "shape": "C2-C3-O4-C5 -179°; C3-O4-C5-O6 3°; O4-C5-C7-S8 93°; C13-N14-B15-O16 171°; N14-B15-O16-H31 179°", "relative_energy_kcal_per_mol": 0.00}
{"conformer": "2", "shape": "C2-C3-O4-C5 180°; C3-O4-C5-O6 -2°; O4-C5-C7-S8 -72°; C13-N14-B15-O16 -5°; N14-B15-O16-H31 -180°", "relative_energy_kcal_per_mol": 1.60}
{"conformer": "3", "shape": "C2-C3-O4-C5 -82°; C3-O4-C5-O6 -5°; O4-C5-C7-S8 -78°; C13-N14-B15-O16 -5°; N14-B15-O16-H31 -180°", "relative_energy_kcal_per_mol": 1.88}
{"conformer": "4", "shape": "C2-C3-O4-C5 -82°; C3-O4-C5-O6 1°; O4-C5-C7-S8 69°; C13-N14-B15-O16 174°; N14-B15-O16-H31 -179°", "relative_energy_kcal_per_mol": 2.97}
{"conformer": "5", "shape": "C2-C3-O4-C5 80°; C3-O4-C5-O6 5°; O4-C5-C7-S8 70°; C13-N14-B15-O16 175°; N14-B15-O16-H31 -179°", "relative_energy_kcal_per_mol": 3.12}